Calculated conformers (gas phase, atoms numbered as in the SMILES, hydrogens last, ±0.004 eV):

**OB(O)[C@@H]1O[C@@H]1Oc1ccccc1**

conformer: shape, relative energy (eV)
1: H14-O1-B2-O3 -179°; O1-B2-O3-H15 2°; O1-B2-C4-O5 6°; O5-C6-O7-C8 84°; C6-O7-C8-C9 -19°, 0.000
2: H14-O1-B2-O3 -179°; O1-B2-O3-H15 180°; O1-B2-C4-O5 2°; O5-C6-O7-C8 84°; C6-O7-C8-C9 -16°, 0.120
3: H14-O1-B2-O3 -179°; O1-B2-O3-H15 180°; O1-B2-C4-O5 11°; O5-C6-O7-C8 -156°; C6-O7-C8-C9 -1°, 0.197

**OB(O)[C@@H]1O[C@@H]1c1ccc(C(F)(F)F)cc1**

1: H17-O1-B2-O3 1°; O1-B2-O3-H18 179°; O1-B2-C4-O5 -178°; O5-C6-C7-C8 20°; C9-C10-C11-F12 104°, 0.000
2: H17-O1-B2-O3 179°; O1-B2-O3-H18 0°; O1-B2-C4-O5 2°; O5-C6-C7-C8 30°; C9-C10-C11-F12 94°, 0.002
3: H17-O1-B2-O3 180°; O1-B2-O3-H18 179°; O1-B2-C4-O5 -178°; O5-C6-C7-C8 16°; C9-C10-C11-F12 102°, 0.124

**OB(O)[C@@H]1O[C@H]1c1ccc(C(F)(F)F)cc1**

1: H17-O1-B2-O3 -1°; O1-B2-O3-H18 176°; O1-B2-C4-O5 -174°; O5-C6-C7-C8 -162°; C9-C10-C11-F12 54°; hydrogen bond O3-H···O5 2.26 Å, 0.000
2: H17-O1-B2-O3 179°; O1-B2-O3-H18 176°; O1-B2-C4-O5 -175°; O5-C6-C7-C8 -164°; C9-C10-C11-F12 -59°; hydrogen bond O3-H···O5 2.26 Å, 0.103
3: H17-O1-B2-O3 1°; O1-B2-O3-H18 2°; O1-B2-C4-O5 -149°; O5-C6-C7-C8 -164°; C9-C10-C11-F12 53°, 0.241

**OB(O)[C@@H]1O[C@@H]1c1ccco1**

1: H12-O1-B2-O3 179°; O1-B2-O3-H13 1°; O1-B2-C4-O5 5°; O5-C6-C7-C8 16°, 0.000
2: H12-O1-B2-O3 1°; O1-B2-O3-H13 179°; O1-B2-C4-O5 -180°; O5-C6-C7-C8 5°, 0.001
3: H12-O1-B2-O3 179°; O1-B2-O3-H13 179°; O1-B2-C4-O5 6°; O5-C6-C7-C8 48°, 0.122
4: H12-O1-B2-O3 -2°; O1-B2-O3-H13 178°; O1-B2-C4-O5 -4°; O5-C6-C7-C8 -9°, 0.148

18
OB(O)[C@@H]1O[C@@H]1c1ccco1 conformer 1, 0.000 eV
O 0.227 -0.499 -2.281
B 1.381 -0.271 -1.607
O 2.305 0.599 -2.087
C 1.695 -1.023 -0.264
O 0.727 -2.043 0.114
C 0.829 -0.893 0.931
C -0.365 -0.033 0.958
C -1.654 -0.232 0.589
C -2.345 0.986 0.896
C -1.421 1.818 1.430
O -0.202 1.214 1.478
H -0.312 -1.144 -1.814
H 2.022 1.006 -2.909
H 2.717 -1.315 -0.048
H 1.300 -1.063 1.893
H -2.059 -1.136 0.172
H -3.386 1.205 0.742
H -1.459 2.823 1.806

18
OB(O)[C@@H]1O[C@@H]1c1ccco1 conformer 2, 0.001 eV
O -2.977 -0.769 0.248
B -1.925 -0.683 -0.603
O -1.286 -1.799 -1.036
C -1.478 0.735 -1.113
O -0.340 0.716 -2.023
C -0.166 1.320 -0.755
C 0.786 0.656 0.148
C 1.627 -0.400 0.009
C 2.301 -0.536 1.266
C 1.820 0.449 2.060
O 0.894 1.192 1.394
H -3.174 -1.677 0.489
H -0.578 -1.556 -1.640
H -2.234 1.458 -1.399
H -0.093 2.402 -0.775
H 1.761 -0.992 -0.878
H 3.043 -1.266 1.535
H 2.019 0.748 3.072

18
OB(O)[C@@H]1O[C@@H]1c1ccco1 conformer 3, 0.122 eV
O 0.360 -2.231 -0.298
B 1.389 -1.517 0.206
O 2.600 -1.639 -0.399
C 1.157 -0.592 1.465
O -0.158 -0.704 2.070
C 0.173 0.510 1.412
C -0.562 0.791 0.164
C -1.877 0.754 -0.165
C -1.951 1.114 -1.549
C -0.676 1.343 -1.946
O 0.189 1.151 -0.915
H -0.436 -2.077 0.219
H 3.279 -1.091 -0.007
H 1.943 -0.464 2.205
H 0.320 1.344 2.088
H -2.685 0.495 0.494
H -2.831 1.186 -2.162
H -0.233 1.628 -2.882

18
OB(O)[C@@H]1O[C@@H]1c1ccco1 conformer 4, 0.148 eV
O -1.745 -1.540 -0.835
B -0.560 -1.378 -1.466
O -0.557 -0.985 -2.774
C 0.783 -1.658 -0.700
O 0.724 -1.994 0.700
C 1.291 -0.748 0.360
C 0.550 0.442 0.800
C -0.677 0.631 1.344
C -0.805 2.044 1.542
C 0.352 2.595 1.105
O 1.198 1.632 0.648
H -2.485 -1.322 -1.408
H 0.318 -0.868 -3.145
H 1.561 -2.206 -1.228
H 2.367 -0.678 0.479
H -1.388 -0.144 1.565
H -1.643 2.574 1.959
H 0.719 3.603 1.053